Conformers of Cc1cc(NN)oc1N(C)c1ccnc2ccncc12 (computed, isolated molecules, atoms numbered as in the SMILES, hydrogens last, from a machine-learned potential, ±0.4 kJ/mol):

{"conformer": "1", "shape": "C3-C4-N5-N6 -20°; C4-N5-N6-H26 -34°; O7-C8-N9-C10 78°; C8-N9-C11-C12 -141°", "delta_e_kj_per_mol": 0.00}
{"conformer": "2", "shape": "C3-C4-N5-N6 -19°; C4-N5-N6-H26 -32°; O7-C8-N9-C10 -77°; C8-N9-C11-C12 141°", "delta_e_kj_per_mol": 2.35}
{"conformer": "3", "shape": "C3-C4-N5-N6 21°; C4-N5-N6-H26 -84°; O7-C8-N9-C10 -101°; C8-N9-C11-C12 -144°", "delta_e_kj_per_mol": 5.12}
{"conformer": "4", "shape": "C3-C4-N5-N6 125°; C4-N5-N6-H26 -30°; O7-C8-N9-C10 55°; C8-N9-C11-C12 22°", "delta_e_kj_per_mol": 14.75}
{"conformer": "5", "shape": "C3-C4-N5-N6 17°; C4-N5-N6-H26 -151°; O7-C8-N9-C10 58°; C8-N9-C11-C12 20°", "delta_e_kj_per_mol": 16.72}